## Conformers, computed (gas phase, atoms numbered as in the SMILES, hydrogens last, ±0.4 kJ/mol)

### C=NC(=O)C[S@@](C)=O

conformer: shape, relative energy (kJ/mol)
1: C1-N2-C3-O4 -79°; N2-C3-C5-S6 -101°; C3-C5-S6-C7 -71°, 0.00
2: C1-N2-C3-O4 79°; N2-C3-C5-S6 106°; C3-C5-S6-C7 -169°, 7.77
3: C1-N2-C3-O4 -71°; N2-C3-C5-S6 -52°; C3-C5-S6-C7 -163°, 8.72
4: C1-N2-C3-O4 -57°; N2-C3-C5-S6 90°; C3-C5-S6-C7 74°, 9.99
5: C1-N2-C3-O4 54°; N2-C3-C5-S6 170°; C3-C5-S6-C7 73°, 11.42

### C=NC(=O)CSC

1: C1-N2-C3-O4 78°; N2-C3-C5-S6 87°; C3-C5-S6-C7 69°, 0.00
2: C1-N2-C3-O4 53°; N2-C3-C5-S6 174°; C3-C5-S6-C7 68°, 8.22
3: C1-N2-C3-O4 48°; N2-C3-C5-S6 -77°; C3-C5-S6-C7 85°, 8.44
4: C1-N2-C3-O4 64°; N2-C3-C5-S6 59°; C3-C5-S6-C7 169°, 13.00

### C=NC(=O)C[Si](C)(C)C

1: C1-N2-C3-O4 53°; N2-C3-C5-Si6 -92°; C3-C5-Si6-C7 177°, 0.00
2: C1-N2-C3-O4 -53°; N2-C3-C5-Si6 87°; C3-C5-Si6-C7 54°, 0.15
3: C1-N2-C3-O4 -61°; N2-C3-C5-Si6 -178°; C3-C5-Si6-C7 178°, 10.10

### C=NC(=O)Cc1ccc(F)cc1

1: C1-N2-C3-O4 -74°; N2-C3-C5-C6 -73°; C3-C5-C6-C7 107°, 0.00
2: C1-N2-C3-O4 50°; N2-C3-C5-C6 -84°; C3-C5-C6-C7 100°, 3.51
3: C1-N2-C3-O4 53°; N2-C3-C5-C6 167°; C3-C5-C6-C7 63°, 3.54
4: C1-N2-C3-O4 50°; N2-C3-C5-C6 -85°; C3-C5-C6-C7 112°, 3.63

### C=NC(=O)Cc1ccc(OC)cc1

1: C1-N2-C3-O4 79°; N2-C3-C5-C6 76°; C3-C5-C6-C7 69°; C8-C9-O10-C11 -180°, 0.00
2: C1-N2-C3-O4 80°; N2-C3-C5-C6 77°; C3-C5-C6-C7 73°; C8-C9-O10-C11 -1°, 0.03
3: C1-N2-C3-O4 55°; N2-C3-C5-C6 173°; C3-C5-C6-C7 68°; C8-C9-O10-C11 -179°, 5.33

### C=NC(=O)Cc1ccccc1

1: C1-N2-C3-O4 -79°; N2-C3-C5-C6 -75°; C3-C5-C6-C7 108°, 0.00
2: C1-N2-C3-O4 71°; N2-C3-C5-C6 73°; C3-C5-C6-C7 71°, 0.07
3: C1-N2-C3-O4 -53°; N2-C3-C5-C6 -171°; C3-C5-C6-C7 -70°, 4.83